Relaxed molecules: calculated positions (Å); atoms in the order of the SMILES, hydrogens last

{"atoms": ["C", "N", "C", "O", "C", "C", "C", "F", "F", "F", "H", "H", "H", "H", "H", "H", "H", "H", "H", "H"],
 "positions": [[-1.124, 1.482, -0.617], [0.218, 0.85, -0.677], [1.249, 1.896, -0.458], [0.403, 0.283, -1.904], [0.369, -0.181, 0.402], [-0.503, -1.386, 0.12], [-0.19, -2.508, 1.066], [1.088, -2.898, 0.988], [-0.949, -3.579, 0.818], [-0.41, -2.157, 2.346], [-1.15, 2.224, -1.407], [-1.294, 1.939, 0.358], [-1.861, 0.716, -0.827], [2.214, 1.413, -0.56], [1.125, 2.63, -1.246], [1.135, 2.349, 0.526], [0.142, 0.277, 1.365], [1.416, -0.471, 0.372], [-0.317, -1.713, -0.9], [-1.562, -1.167, 0.238]]}

Bonds of each atom but hydrogen, with their lengths:
C1: N2 1.485, H11 1.084, H12 1.090, H13 1.084
N2: C1 1.485, C3 1.485, O4 1.364, C5 1.500
C3: N2 1.485, H14 1.084, H15 1.084, H16 1.089
O4: N2 1.364
C5: N2 1.500, C6 1.514, H17 1.090, H18 1.087
C6: C5 1.514, C7 1.501, H19 1.087, H20 1.088
C7: C6 1.501, F8 1.338, F9 1.336, F10 1.345
F8: C7 1.338
F9: C7 1.336
F10: C7 1.345

SMILES: C[N+](C)([O-])CCC(F)(F)F

---

{"atoms": ["C", "C", "C", "C", "C", "C", "C", "C", "C", "C", "F", "C", "C", "C", "C", "H", "H", "H", "H", "H", "H", "H", "H", "H"],
 "positions": [[0.821, -3.653, 4.195], [0.648, -2.865, 3.297], [0.439, -1.936, 2.231], [-0.501, -2.204, 1.231], [-0.703, -1.302, 0.198], [0.026, -0.111, 0.131], [-0.191, 0.847, -0.973], [-0.425, 0.397, -2.275], [-0.628, 1.29, -3.319], [-0.597, 2.645, -3.045], [-0.794, 3.516, -4.047], [-0.371, 3.133, -1.771], [-0.167, 2.225, -0.739], [0.965, 0.15, 1.132], [1.171, -0.747, 2.169], [0.972, -4.347, 4.985], [-1.076, -3.119, 1.278], [-1.451, -1.513, -0.554], [-0.424, -0.665, -2.481], [-0.799, 0.953, -4.33], [-0.365, 4.198, -1.598], [-0.012, 2.593, 0.265], [1.557, 1.054, 1.087], [1.906, -0.537, 2.933]]}

Bonds of each atom but hydrogen, with their lengths:
C1: C2 1.207, H16 1.062
C2: C1 1.207, C3 1.429
C3: C2 1.429, C4 1.398, C15 1.398
C4: C3 1.398, C5 1.386, H17 1.082
C5: C4 1.386, C6 1.398, H18 1.081
C6: C5 1.398, C7 1.478, C14 1.397
C7: C6 1.478, C8 1.397, C13 1.398
C8: C7 1.397, C9 1.389, H19 1.082
C9: C8 1.389, C10 1.383, H20 1.079
C10: C9 1.383, F11 1.342, C12 1.383
F11: C10 1.342
C12: C10 1.383, C13 1.390, H21 1.079
C13: C7 1.398, C12 1.390, H22 1.080
C14: C6 1.397, C15 1.387, H23 1.082
C15: C3 1.398, C14 1.387, H24 1.081

Triple bond: C1#C2
Aromatic bonds: C3:C4, C3:C15, C4:C5, C5:C6, C6:C14, C7:C8, C7:C13, C8:C9, C9:C10, C10:C12, C12:C13, C14:C15

SMILES: C#Cc1ccc(-c2ccc(F)cc2)cc1

---

{"atoms": ["O", "C", "C", "N", "O", "O", "O", "N", "C", "C", "C", "C", "N", "C", "C", "H", "H", "H", "H", "H", "H", "H"],
 "positions": [[-3.499, 2.758, -0.422], [-2.424, 2.252, -0.326], [-1.127, 3.021, -0.477], [-0.265, 2.467, -1.563], [0.939, 2.6, -1.436], [-0.835, 1.958, -2.512], [-2.339, 0.932, -0.004], [-1.004, 0.493, 0.109], [-0.979, -0.762, 0.331], [0.307, -1.446, 0.475], [0.328, -2.779, 0.872], [1.557, -3.415, 1.012], [2.727, -2.82, 0.78], [2.691, -1.54, 0.389], [1.524, -0.812, 0.22], [-1.383, 4.033, -0.775], [-0.536, 3.015, 0.43], [-1.9, -1.331, 0.416], [-0.589, -3.313, 1.072], [1.601, -4.451, 1.322], [3.651, -1.078, 0.199], [1.558, 0.217, -0.11]]}

Bonds of each atom but hydrogen, with their lengths:
O1: C2 1.192
C2: O1 1.192, C3 1.515, O7 1.361
C3: C2 1.515, N4 1.493, H16 1.086, H17 1.083
N4: C3 1.493, O5 1.218, O6 1.218
O5: N4 1.218
O6: N4 1.218
O7: C2 1.361, N8 1.410
N8: O7 1.410, C9 1.275
C9: N8 1.275, C10 1.464, H18 1.086
C10: C9 1.464, C11 1.391, C15 1.396
C11: C10 1.391, C12 1.391, H19 1.080
C12: C11 1.391, N13 1.333, H20 1.082
N13: C12 1.333, C14 1.339
C14: N13 1.339, C15 1.386, H21 1.082
C15: C10 1.396, C14 1.386, H22 1.081

Double bonds: O1=C2, N4=O5, N8=C9
Aromatic bonds: C10:C11, C10:C15, C11:C12, C12:N13, N13:C14, C14:C15

SMILES: O=C(C[N+](=O)[O-])O/N=C/c1ccncc1

---

{"atoms": ["C", "C", "C", "N", "S", "C", "O", "H", "H", "H", "H", "H", "H", "H", "H", "H", "H", "H"],
 "positions": [[1.91, -0.182, -1.75], [0.421, -0.064, -1.457], [0.14, 0.125, 0.026], [0.556, -1.021, 0.782], [-1.694, 0.399, 0.174], [-1.711, 0.949, 1.883], [-2.264, -0.978, 0.173], [2.339, -1.027, -1.216], [2.083, -0.319, -2.816], [2.439, 0.718, -1.437], [-0.007, 0.777, -2.006], [-0.104, -0.962, -1.791], [0.625, 1.029, 0.399], [-0.11, -1.773, 0.625], [0.577, -0.834, 1.775], [-2.756, 1.03, 2.173], [-1.227, 1.922, 1.953], [-1.215, 0.209, 2.508]]}

Bonds of each atom but hydrogen, with their lengths:
C1: C2 1.522, H8 1.088, H9 1.089, H10 1.090
C2: C1 1.522, C3 1.521, H11 1.092, H12 1.093
C3: C2 1.521, N4 1.435, S5 1.860, H13 1.092
N4: C3 1.435, H14 1.017, H15 1.011
S5: C3 1.860, C6 1.795, O7 1.490
C6: S5 1.795, H16 1.088, H17 1.089, H18 1.088
O7: S5 1.490

Double bond: S5=O7

SMILES: CC[C@H](N)[S@](C)=O

---

{"atoms": ["C", "C", "C", "C", "C", "O", "C", "C", "C", "O", "C", "O", "O", "H", "H", "H", "H", "H", "H", "H", "H", "H", "H", "H", "H", "H", "H"],
 "positions": [[0.411, 1.566, 1.541], [1.167, 1.123, 0.291], [2.632, 1.537, 0.419], [0.554, 1.773, -0.946], [1.111, -0.417, 0.172], [1.828, -0.787, -0.993], [-0.292, -0.942, 0.175], [-0.873, -1.501, -0.897], [-2.236, -2.016, -0.944], [-2.694, -2.526, -1.955], [-3.198, -1.944, 0.266], [-2.933, -1.48, 1.34], [-4.383, -2.467, -0.032], [0.778, 1.052, 2.432], [-0.661, 1.385, 1.459], [0.554, 2.636, 1.692], [3.086, 1.084, 1.302], [3.203, 1.233, -0.456], [2.701, 2.62, 0.521], [0.627, 2.857, -0.863], [1.077, 1.463, -1.849], [-0.499, 1.513, -1.052], [1.613, -0.819, 1.063], [1.931, -1.741, -0.996], [-0.849, -0.857, 1.097], [-0.337, -1.589, -1.833], [-4.319, -2.76, -0.958]]}

Bonds of each atom but hydrogen, with their lengths:
C1: C2 1.527, H14 1.092, H15 1.090, H16 1.090
C2: C1 1.527, C3 1.528, C4 1.526, C5 1.546
C3: C2 1.528, H17 1.091, H18 1.088, H19 1.090
C4: C2 1.526, H20 1.090, H21 1.089, H22 1.090
C5: C2 1.546, O6 1.417, C7 1.498, H23 1.099
O6: C5 1.417, H24 0.960
C7: C5 1.498, C8 1.341, H25 1.081
C8: C7 1.341, C9 1.458, H26 1.082
C9: C8 1.458, O10 1.221, C11 1.547
O10: C9 1.221
C11: C9 1.547, O12 1.200, O13 1.329
O12: C11 1.200
O13: C11 1.329, H27 0.973

Double bonds: C7=C8, C9=O10, C11=O12

SMILES: CC(C)(C)[C@H](O)/C=C/C(=O)C(=O)O

---

{"atoms": ["C", "O", "C", "C", "C", "O", "N", "C", "S", "C", "O", "H", "H", "H", "H", "H", "H", "H", "H", "H", "H", "H", "H", "H"],
 "positions": [[2.453, -2.145, 0.726], [2.168, -0.843, 0.254], [1.697, -0.865, -1.082], [1.359, 0.548, -1.517], [0.125, 1.149, -0.873], [-0.679, 1.812, -1.505], [-0.008, 0.904, 0.46], [-1.088, 1.438, 1.232], [-2.399, 0.197, 1.535], [-3.129, 0.26, -0.102], [-3.36, 0.843, 2.461], [3.201, -2.631, 0.094], [1.55, -2.76, 0.744], [2.843, -2.046, 1.734], [2.474, -1.275, -1.734], [0.817, -1.515, -1.154], [1.185, 0.57, -2.59], [2.211, 1.196, -1.303], [0.703, 0.337, 0.898], [-0.758, 1.724, 2.228], [-1.532, 2.29, 0.722], [-2.388, -0.016, -0.849], [-3.488, 1.271, -0.278], [-3.955, -0.446, -0.1]]}

Bonds of each atom but hydrogen, with their lengths:
C1: O2 1.414, H12 1.093, H13 1.093, H14 1.085
O2: C1 1.414, C3 1.417
C3: O2 1.417, C4 1.517, H15 1.094, H16 1.096
C4: C3 1.517, C5 1.516, H17 1.087, H18 1.092
C5: C4 1.516, O6 1.219, N7 1.362
O6: C5 1.219
N7: C5 1.362, C8 1.431, H19 1.009
C8: N7 1.431, S9 1.830, H20 1.088, H21 1.088
S9: C8 1.830, C10 1.793, O11 1.483
C10: S9 1.793, H22 1.088, H23 1.087, H24 1.087
O11: S9 1.483

Double bonds: C5=O6, S9=O11

SMILES: COCCC(=O)NC[S@](C)=O